Tautomers (computed, isolated molecules, 298.15 K, ±1.4 kJ/mol)

{"tautomer_a": "CSCCC(=O)OO", "tautomer_b": "CSCC=C(O)OO", "delta_h_a_to_b_kj_per_mol": 100, "delta_g_a_to_b_kj_per_mol": 98}
{"tautomer_a": "CSCCC(C)=O", "tautomer_b": "CSCC=C(C)O", "delta_h_a_to_b_kj_per_mol": 31, "delta_g_a_to_b_kj_per_mol": 37}
{"tautomer_a": "CSCCC(C)=O", "tautomer_b": "C=C(O)CCSC", "delta_h_a_to_b_kj_per_mol": 47, "delta_g_a_to_b_kj_per_mol": 54}
{"tautomer_a": "CSCCC(N)=O", "tautomer_b": "CSCC=C(N)O", "delta_h_a_to_b_kj_per_mol": 82, "delta_g_a_to_b_kj_per_mol": 83}
{"tautomer_a": "CSCCC(N)=O", "tautomer_b": "CSCCC(=N)O", "delta_h_a_to_b_kj_per_mol": 49, "delta_g_a_to_b_kj_per_mol": 50}
{"tautomer_a": "N#CCCCC=O", "tautomer_b": "N#CCCC=CO", "delta_h_a_to_b_kj_per_mol": 39, "delta_g_a_to_b_kj_per_mol": 40}